## Enthalpies of homolysis of CCCNC(=O)OCC(=O)O, computed (isolated molecules, 298.15 K, from a machine-learned potential, ±0.02 eV)

bond: radicals formed | enthalpy of homolysis (eV)
C-C: methyl radical, [CH3] + [CH2]CNC(=O)OCC(=O)O | 3.946
C-C: ethyl radical, [CH2]C + [CH2]NC(=O)OCC(=O)O | 3.654
C-N: [CH2]CC + [NH]C(=O)OCC(=O)O | 4.240
C-N: CCC[NH] + O=[C]OCC(=O)O | 4.530
C-O: CCCN[C]=O + [O]CC(=O)O | 4.386
C-O: CCCNC([O])=O + [CH2]C(=O)O | 3.616
C-C: [CH2]OC(=O)NCCC + O=[C]O | 3.919
C-O: CCCNC(=O)OC[C]=O + hydroxyl radical, [OH] | 4.749
C-H: [CH2]CCNC(=O)OCC(=O)O + hydrogen atom, [H] | 4.416
C-H: C[CH]CNC(=O)OCC(=O)O + hydrogen atom, [H] | 4.298
C-H: CC[CH]NC(=O)OCC(=O)O + hydrogen atom, [H] | 4.119
N-H: CCC[N]C(=O)OCC(=O)O + hydrogen atom, [H] | 4.689
C-H: CCCNC(=O)O[CH]C(=O)O + hydrogen atom, [H] | 3.995
O-H: CCCNC(=O)OCC([O])=O + hydrogen atom, [H] | 4.831